**Computed geometry (gas phase, Å, at the energy minimum)**

CCO/N=C/[C@@H]1CC[C@H]1OC(F)(F)F, C8H12F3NO2

26
CCO/N=C/[C@@H]1CC[C@H]1OC(F)(F)F
C 0.351 -0.388 -0.514
H 0.315 3.246 -1.360
H -0.614 -2.267 -0.252
O 1.155 1.373 -1.553
H -0.539 -0.330 2.092
H -0.013 2.417 -2.889
H 1.727 4.181 -3.210
C 1.983 3.234 -2.737
F 1.255 -1.200 3.450
C -0.853 -1.268 1.637
O -0.295 -2.370 2.359
H -2.986 -0.833 2.179
H 2.734 3.421 -1.973
H -2.659 -2.412 1.426
F 1.362 -3.349 3.333
H 2.412 2.576 -3.490
H 1.388 -0.710 -0.497
C -0.706 -1.236 0.095
N 0.031 0.726 -1.046
F 1.785 -2.142 1.597
C 0.750 2.611 -2.134
H -2.794 -1.181 -0.749
H -2.244 0.307 0.042
C -2.364 -1.366 1.466
C -2.180 -0.777 0.049
C 0.998 -2.262 2.678

Rotational constants (GHz): 1.102, 0.313, 0.263

CCO/N=C\[C@@H]1CC[C@H]1OC(F)(F)F, C8H12F3NO2

26
CCO/N=C\[C@@H]1CC[C@H]1OC(F)(F)F
C -0.006 -1.045 0.150
H 3.256 0.595 2.358
H -3.286 1.251 -1.433
C 2.839 -0.246 2.910
H 3.357 -0.326 3.865
C 1.358 -0.046 3.138
H 0.926 -0.878 3.695
H -1.895 -0.780 -1.827
C -1.348 0.159 -1.735
F 0.472 -0.133 -4.686
H -1.813 2.248 -1.529
F 0.799 -1.173 -2.824
O 0.642 0.103 1.911
H -0.110 -1.984 -0.379
H -2.395 0.203 0.695
H -1.516 1.730 0.898
O -0.705 0.462 -2.978
H 1.160 0.879 3.676
C -0.122 -0.571 -3.592
H 0.290 0.944 -0.561
N 0.560 -1.145 1.291
F -0.996 -1.523 -3.943
C -0.517 0.219 -0.445
H 3.012 -1.158 2.344
C -1.739 0.923 0.210
C -2.224 1.292 -1.211

Rotational constants (GHz): 1.218, 0.327, 0.283

CCO/N=C/[C@@H]1CCC[C@@](C)(NNC(C)(C)C)[C@@H]1C, C15H31N3O

50
CCO/N=C/[C@@H]1CCC[C@@](C)(NNC(C)(C)C)[C@@H]1C
H 0.380 -0.668 2.784
H -1.332 -0.982 -1.770
H -0.950 -0.079 3.770
H -4.458 -3.492 -0.666
H 4.882 -0.194 -2.100
C -1.757 1.903 -0.196
H -2.428 -0.000 1.780
C -5.254 -3.159 -2.648
C -0.513 1.036 -0.001
H -4.584 -3.861 -3.140
C -0.876 -0.425 0.343
C 4.172 0.555 -1.753
H 3.287 -1.987 -1.307
C 3.389 0.031 -0.557
H 4.734 1.453 -1.487
N -2.835 -1.556 -0.504
C 0.724 3.092 0.829
H 0.070 -0.974 0.349
N 1.713 0.826 0.988
H 1.044 3.284 -0.195
H -5.300 -1.948 -0.856
H 5.062 -1.063 0.282
H 4.910 0.587 0.888
H -2.292 2.076 0.738
H -2.452 1.419 -0.881
H 2.974 1.963 -0.097
H -6.197 -3.663 -2.448
C -0.100 1.407 2.468
H 2.269 1.076 1.803
C -1.488 -0.554 1.732
H -0.968 2.060 2.584
C 4.347 -0.299 0.588
C -0.507 -0.030 2.774
H 0.644 1.759 3.191
H 3.495 0.802 -2.570
N 2.443 1.102 -0.205
H -0.164 3.690 1.025
H -5.441 -2.327 -3.324
O -3.417 -2.037 -1.685
H 2.054 -1.604 -0.101
H -1.500 2.872 -0.619
C -1.706 -1.018 -0.746
C 2.606 -1.213 -0.953
H -1.737 -1.597 1.927
H 3.801 -0.678 1.452
C -4.650 -2.668 -1.355
H 1.900 -0.976 -1.749
H 0.041 1.025 -0.944
C 0.458 1.603 1.055
H 1.508 3.433 1.510

Rotational constants (GHz): 0.528, 0.187, 0.161

CCO/N=C/[C@@H]1CCC[C@](C)(NNC(C)(C)C)[C@@H]1C, C15H31N3O

50
CCO/N=C/[C@@H]1CCC[C@](C)(NNC(C)(C)C)[C@@H]1C
C -0.248 -0.770 0.164
C 0.663 -0.545 1.375
N -0.880 2.833 -0.560
H -1.545 3.066 2.126
H 0.745 -0.696 -3.098
H 2.335 -1.522 -0.623
C -1.570 0.293 -1.701
H 0.734 1.585 -2.185
H -1.756 1.231 -2.221
H -3.272 2.191 0.469
C 1.423 -0.463 -2.272
C 0.902 0.749 -1.504
H 0.865 -1.488 1.881
H 2.028 -6.618 1.809
H -0.682 -3.527 0.647
H 2.823 -5.822 0.440
C 1.557 -1.686 -1.372
H -2.185 4.706 2.003
C -1.833 3.749 0.089
H -3.961 3.822 0.431
H -0.743 5.478 -0.631
H 1.667 1.069 -0.789
C -0.403 0.478 -0.737
H 2.650 -4.705 3.287
H -0.525 -2.145 -1.453
H -2.443 5.786 -0.278
H -3.493 3.020 -1.078
C 3.175 -4.867 2.347
O 1.067 -5.008 1.132
H 0.192 0.114 2.103
C -1.489 3.994 1.558
H 4.098 -5.409 2.554
H 2.386 -0.223 -2.724
H -1.247 -1.004 0.547
C 0.231 -1.975 -0.679
C -1.748 5.054 -0.688
H -1.372 -0.477 -2.443
C -3.230 3.157 -0.029
H 0.022 3.300 -0.608
C 2.310 -5.655 1.388
H -2.469 0.022 -1.147
N 1.307 -3.892 0.322
N -0.752 1.602 0.151
H 1.867 -2.558 -1.947
H -1.993 4.888 -1.736
H -0.481 4.404 1.654
H -0.025 1.694 0.851
H 3.430 -3.901 1.917
H 1.626 -0.117 1.097
C 0.242 -3.213 0.159

Rotational constants (GHz): 0.866, 0.143, 0.136

CCO/N=C/N1CC[C@@H]2CCCC[C@]21C(F)(F)F, C12H19F3N2O

37
CCO/N=C/N1CC[C@@H]2CCCC[C@]21C(F)(F)F
H -4.555 1.569 -1.052
C 3.424 0.183 0.267
H -4.365 0.499 -2.448
C -4.499 2.598 -2.952
H -1.481 -2.110 -0.246
F -0.309 0.482 2.507
H -0.441 1.433 -1.188
H 4.176 0.418 -0.487
F 0.440 2.062 1.260
H 2.712 -2.813 1.915
H 2.526 -1.233 2.654
C 0.923 -0.142 0.548
F 1.781 0.966 2.531
H -0.120 -3.228 1.359
H 1.405 -2.060 -0.038
H -0.244 -1.887 2.495
H -5.581 2.595 -3.082
H 3.771 -1.915 -0.048
C 2.547 -1.756 1.699
H 3.558 0.905 1.070
O -2.679 1.540 -1.898
C -1.023 0.600 -0.807
H 1.966 -0.224 -1.285
N -2.276 0.479 -1.055
C 2.037 0.367 -0.369
C 1.246 -1.591 0.940
C -0.078 -2.144 1.452
H 1.887 1.411 -0.642
C 0.718 0.836 1.726
H 4.627 -1.253 1.331
N -0.366 -0.350 -0.083
H -4.204 3.559 -2.534
C -1.107 -1.453 0.539
H -1.969 -1.071 1.087
C 3.674 -1.232 0.801
C -4.089 1.472 -2.036
H -4.033 2.489 -3.929

Rotational constants (GHz): 0.817, 0.229, 0.223

CCO/N=C\N1CC[C@@H]2CCCC[C@@]21C(F)(F)F, C12H19F3N2O

37
CCO/N=C\N1CC[C@@H]2CCCC[C@@]21C(F)(F)F
N -0.242 -0.282 0.385
N -0.323 -1.381 2.520
H 0.849 1.713 -3.423
H 0.535 -5.708 2.656
H 0.865 4.005 -2.433
H 0.721 -3.389 3.598
H -0.808 2.429 1.193
H -1.075 3.737 -0.909
C -2.169 0.900 -0.498
H 0.332 4.263 -0.006
H -0.884 0.495 2.217
H -0.613 0.003 -2.291
H -0.941 -3.750 3.111
C 0.208 1.963 -2.576
C -0.172 2.213 0.335
C -0.082 3.432 -0.578
F -2.599 1.895 -1.291
C 0.559 -4.839 2.000
C 0.790 3.129 -1.788
C 0.838 -1.015 -0.295
H 1.618 -1.268 0.416
C 0.016 0.703 -1.736
O 0.110 -2.532 1.830
C -0.478 -0.380 1.731
C -0.645 0.917 -0.354
H -0.755 2.267 -2.990
H -0.077 -5.038 1.140
H 0.824 2.000 0.730
H 0.461 -1.941 -0.727
H 1.805 2.895 -1.455
C 1.297 -0.039 -1.367
F -2.612 -0.240 -1.028
C 0.079 -3.618 2.746
F -2.788 1.052 0.680
H 1.735 -0.543 -2.228
H 1.581 -4.699 1.651
H 2.039 0.651 -0.964

Rotational constants (GHz): 0.746, 0.265, 0.238